# Reaction enthalpies from bond strengths (computed, gas phase, 298.15 K, bond dissociation enthalpies in kJ/mol, ±1.8 kJ/mol)

CCSCN + chlorine, ClCl -> NCSCCl + chloromethane, CCl
Broken: C-C in CCSCN 342.0, Cl-Cl in chlorine, ClCl 242.0
Formed: C-Cl in NCSCCl 317.3, C-Cl in chloromethane, CCl 349.7
ΔH = 584.0 - 667.0 = -83.0 kJ/mol